**Molecules in contact (calculated, gas phase, best geometry found, against the relaxed molecules far apart, machine-learned potential, ±0.4 kJ/mol)**

pair: energy gained on contact (kJ/mol), closest contact
CC[C@@H](C)N with acetonitrile (CC#N): 19, H···H 2.53 Å
C=NC(=O)CBr with water (O): 28, O···H 1.97 Å
O=[N+]([O-])C1=CC1 with formaldehyde (C=O): 21, O···H 2.57 Å
dimethyl sulfide (CSC) with ethylene oxide (C1CO1): 19, H···O 2.51 Å

22
CC[C@@H](C)N and CC#N, energy gained on contact 19 kJ/mol
C 1.7303 -1.1575 -0.5214
C 1.6247 0.3513 -0.6829
C 0.3386 0.9371 -0.1145
C 0.3778 2.4598 -0.1275
N -0.8082 0.3826 -0.8421
H 0.8967 -1.6550 -1.0132
H 1.7160 -1.4316 0.5349
H 2.6574 -1.5373 -0.9486
H 1.6853 0.6170 -1.7435
H 2.4726 0.8369 -0.1957
H 0.2362 0.6045 0.9226
H -0.5495 2.8711 0.2707
H 0.5039 2.8255 -1.1488
H 1.2045 2.8402 0.4736
H -1.6627 0.7665 -0.4561
H -0.7662 0.6934 -1.8071
C -1.8161 -2.1739 1.0408
C -2.1957 -0.8931 1.6229
N -2.4891 0.1304 2.0727
H -0.7499 -2.1721 0.8331
H -2.0604 -2.9806 1.7268
H -2.3461 -2.3151 0.1033

13
C=NC(=O)CBr and O, energy gained on contact 28 kJ/mol
C -1.3989 0.8159 -0.0725
N -0.2132 1.0437 -0.4639
C 0.7444 0.0342 -0.4126
O 1.2018 -0.4000 0.6235
C 1.2634 -0.4069 -1.7554
Br -0.0994 -1.5017 -2.6013
H -1.7318 -0.1609 0.2694
H -2.1096 1.6331 -0.0708
H 2.1434 -1.0244 -1.6300
H 1.4403 0.4349 -2.4150
O -0.7650 -0.0563 2.7095
H -0.5247 -0.2453 3.6165
H 0.0493 -0.1664 2.2024

13
O=[N+]([O-])C1=CC1 and C=O, energy gained on contact 21 kJ/mol
O -1.0673 -1.7885 0.4732
N -0.0033 -1.1951 0.5870
O 1.0963 -1.6418 0.2874
C -0.0446 0.1334 1.1022
C -0.7637 1.0583 1.6360
C 0.7047 1.3835 1.3204
H -1.6946 1.4268 2.0186
H 0.9182 2.0146 0.4656
H 1.4106 1.4500 2.1398
C -0.1389 -0.7232 -2.5153
O -0.1449 0.2893 -1.8583
H 0.0512 -1.7053 -2.0578
H -0.3237 -0.7019 -3.5989